Computed heats of reaction (gas phase, 298.15 K, machine-learned potential, ±3 kJ/mol):

reaction	reaction enthalpy (kJ/mol)	ΔG (kJ/mol)
COC1CC(S)CO1 + ClCl ⇌ COC1OCC(S)C1Cl + Cl	-122	-119
CC1C(=O)NC(=O)C1S + ClCl ⇌ CC1(Cl)C(=O)NC(=O)C1S + Cl	-111	-106
NCN1C=CNC=C1 + BrBr ⇌ NCN1C=CNC(Br)C1Br	-119	-70
N#Cc1ncccc1N + ClCl ⇌ N#Cc1nccc(Cl)c1N + Cl	-123	-121
FC(F)(F)CB[SiH3] + ClCl ⇌ FC(F)(F)C(Cl)B[SiH3] + Cl	-104	-101
Cc1cnnc(S)n1 + O[N+](=O)[O-] ⇌ Cc1nc(S)nnc1[N+](=O)[O-] + O	-96	-89
NCCC(=O)NCCl + ClCl ⇌ NCCC(=O)NC(Cl)Cl + Cl	-110	-107
C#CC(C)CCC1CC1 + [H][H] ⇌ C=CC(C)CCC1CC1	-166	-131